**Deprotonation enthalpies (calculated, isolated molecules, 298.15 K, ±0.5 kcal/mol)**

OCCC=NCCc1ccccc1

{"ion_formed": "[O-]CCC=NCCc1ccccc1", "atom": "O", "deprotonation_enthalpy_kcal_per_mol": 373.7}

COCCCCCN

{"ion_formed": "COCCCCC[NH-]", "atom": "N", "deprotonation_enthalpy_kcal_per_mol": 394.7}

CC(=O)OCN=CCC=O

{"ion_formed": "CC(=O)OCN=C[CH-]C=O", "atom": "C", "deprotonation_enthalpy_kcal_per_mol": 336.2}
{"ion_formed": "[CH2-]C(=O)OCN=CCC=O", "atom": "C", "deprotonation_enthalpy_kcal_per_mol": 360.5}